# Electron affinities of radicals, calculated (isolated molecules, 298.15 K, ±2 kJ/mol)

radical	anion	electron affinity (kJ/mol)
COC(=O)[CH]S(=O)(=O)NC[N+](=O)[O-]	COC(=O)[CH-]S(=O)(=O)NC[N+](=O)[O-]	319
COC(=O)CS(=O)(=O)[N]C[N+](=O)[O-]	COC(=O)CS(=O)(=O)[N-]C[N+](=O)[O-]	402